Calculated conformers of C#CC(=S)CCN (isolated molecules, atoms numbered as in the SMILES, hydrogens last, from a machine-learned potential, ±0.4 kJ/mol):

{"conformer": "1", "shape": "C2-C3-C5-C6 -74°; C3-C5-C6-N7 -64°; C5-C6-N7-H13 62°", "delta_e_kj_per_mol": 0.00}
{"conformer": "2", "shape": "C2-C3-C5-C6 -62°; C3-C5-C6-N7 -66°; C5-C6-N7-H13 64°", "delta_e_kj_per_mol": 2.96}
{"conformer": "3", "shape": "C2-C3-C5-C6 76°; C3-C5-C6-N7 -178°; C5-C6-N7-H13 60°", "delta_e_kj_per_mol": 3.05}
{"conformer": "4", "shape": "C2-C3-C5-C6 -70°; C3-C5-C6-N7 178°; C5-C6-N7-H13 -174°", "delta_e_kj_per_mol": 3.73}
{"conformer": "5", "shape": "C2-C3-C5-C6 -90°; C3-C5-C6-N7 63°; C5-C6-N7-H13 -63°", "delta_e_kj_per_mol": 4.34}